**Heats of reaction (computed, gas phase, 298.15 K, ±0.6 kcal/mol)**

reaction: reaction enthalpy (kcal/mol)
COC(=O)C=CC#N + hydrogen chloride (Cl) -> COC(=O)C(Cl)CC#N: -10.1
COC(=O)C=CC#N + methane (C) -> C=CC(=O)OC + acetonitrile (CC#N): 1.7
COC(=O)C=CC#N + hydrogen bromide (Br) -> COC(=O)CC(Br)C#N: -11.3
COC(=O)C=CC#N + water (O) -> COC(=O)CC(O)C#N: -8.7
COC(=O)C=CC(=O)OC + hydrogen ([H][H]) -> COC(=O)CCC(=O)OC: -30.3
COC(=O)C=CC(=O)OC + water (O) -> COC(=O)CC(O)C(=O)OC: -11.0
COC(=O)C=CC(=O)OC + chlorine (ClCl) -> COC(=O)C=CC(=O)OCCl + hydrogen chloride (Cl): -27.7
COC(=O)C=CC(=O)OC + water (O) -> methanol (CO) + COC(=O)C=CC(=O)O: 5.4
COC(=O)C=CC(=O)OCC(=O)OC + hydrogen ([H][H]) -> COC(=O)CCC(=O)OCC(=O)OC: -29.2
COC(=O)C=CC(=O)OCC(=O)OC + methane (C) -> C=CC(=O)OCC(=O)OC + methyl acetate (COC(C)=O): 3.9
COC(=O)C=CC(=O)OCC(=O)OC + water (O) -> COC(=O)COC(=O)C(O)CC(=O)OC: -9.2
COC(=O)C=CC(=O)OCC(=O)OC + hydrogen bromide (Br) -> COC(=O)COC(=O)CC(Br)C(=O)OC: -14.0
COC(=O)C=CC(=O)OCS(C)(=O)=O + chlorine (ClCl) -> COC(=O)C=CC(=O)OC(Cl)S(C)(=O)=O + hydrogen chloride (Cl): -25.7
COC(=O)C=CC(=O)OCS(C)(=O)=O + chlorine (ClCl) -> COC(=O)C=CC(=O)OCS(=O)(=O)CCl + hydrogen chloride (Cl): -21.9
COC(=O)C=CC(=O)OCS(C)(=O)=O + water (O) -> COC(=O)CC(O)C(=O)OCS(C)(=O)=O: -11.8
COC(=O)C=CC(=O)OCS(C)(=O)=O + hydrogen chloride (Cl) -> COC(=O)CC(Cl)C(=O)OCS(C)(=O)=O: -12.4
COC(=O)C=CC1CO1 + methane (C) -> C=CC(=O)OC + methyloxirane (CC1CO1): 5.1
COC(=O)C=CC1CO1 + water (O) -> methanol (CO) + O=C(O)C=CC1CO1: 5.3
COC(=O)C=CC1CO1 + water (O) -> COC(=O)CC(O)C1CO1: -10.6
COC(=O)C=CC1CO1 + methane (C) -> vinyloxirane (C=CC1CO1) + methyl acetate (COC(C)=O): 4.8
COC(=O)C=COc1ccccc1 + methane (C) -> C=COc1ccccc1 + methyl acetate (COC(C)=O): 6.0
COC(=O)C=COc1ccccc1 + hydrogen bromide (Br) -> COC(=O)C(Br)COc1ccccc1: -9.5
COC(=O)C=COc1ccccc1 + methane (C) -> CC=COc1ccccc1 + methyl formate (COC=O): 10.9
COC(=O)C=COc1ccccc1 + water (O) -> methanol (CO) + O=C(O)C=COc1ccccc1: 4.8
COC(=O)C=CP(C)C + water (O) -> COC(=O)CC(O)P(C)C: -9.9
COC(=O)C=CP(C)C + water (O) -> COC(=O)C(O)CP(C)C: -10.1
COC(=O)C=CP(C)C + hydrogen ([H][H]) -> COC(=O)CCP(C)C: -28.2
COC(=O)C=CP(C)C + methane (C) -> C=CP(C)C + methyl acetate (COC(C)=O): 4.8
COC(=O)C=C[SiH3] + 1,3-butadiene (C=CC=C) -> COC(=O)C1CC=CCC1[SiH3]: -36.5
COC(=O)C=C[SiH3] + methane (C) -> CC=C[SiH3] + methyl formate (COC=O): 9.1
COC(=O)C=C[SiH3] + water (O) -> COC(=O)C(O)C[SiH3]: -9.5
COC(=O)C=C[SiH3] + hydrogen bromide (Br) -> COC(=O)CC([SiH3])Br: -13.9